## Electron affinities of radicals (computed, gas phase, 298.15 K, ±0.6 kcal/mol)

radical: anion; electron affinity (kcal/mol)
C[N]c1ccnc(N=Nc2nnnc(C(C)=O)c2C(N)=O)n1: C[N-]c1ccnc(N=Nc2nnnc(C(C)=O)c2C(N)=O)n1; 79.9
[CH2]C(=O)c1nnnc(N=Nc2nccc(NC)n2)c1C(N)=O: [CH2-]C(=O)c1nnnc(N=Nc2nccc(NC)n2)c1C(N)=O; 70.8
CNc1ccnc(N=Nc2nnnc(C(C)=O)c2C([NH])=O)n1: CNc1ccnc(N=Nc2nnnc(C(C)=O)c2C([NH-])=O)n1; 85.9
C[N]c1ccnc(S)c1: C[N-]c1ccnc(S)c1; 55.4
CNc1ccnc([S])c1: CNc1ccnc([S-])c1; 56.8
C[N]c1ccncc1: C[N-]c1ccncc1; 50.2
C[N]c1ccncc1Cl: C[N-]c1ccncc1Cl; 57.2
C[N]c1ccncn1: C[N-]c1ccncn1; 57.8
C[N]c1ccnnc1: C[N-]c1ccnnc1; 57.9
C[N]c1ccnnc1C#CC(c1ccncn1)S(N)(=O)=O: C[N-]c1ccnnc1C#CC(c1ccncn1)S(N)(=O)=O; 80.0
CNc1ccnnc1C#C[C](c1ccncn1)S(N)(=O)=O: CNc1ccnnc1C#C[C-](c1ccncn1)S(N)(=O)=O; 75.8
CNc1ccnnc1C#CC(c1ccncn1)S([NH])(=O)=O: CNc1ccnnc1C#CC(c1ccncn1)S([NH-])(=O)=O; 97.7